Conformers of N#CCC[C@@H](C#N)CCO (calculated, isolated molecules, atoms numbered as in the SMILES, hydrogens last, from a machine-learned potential, ±0.1 kcal/mol)

conformer,shape,relative energy (kcal/mol)
1,C2-C3-C4-C5 178°; C3-C4-C5-C6 59°; C4-C5-C8-C9 176°; C5-C8-C9-O10 -59°; C8-C9-O10-H20 175°,0.00
2,C2-C3-C4-C5 -77°; C3-C4-C5-C6 -60°; C4-C5-C8-C9 171°; C5-C8-C9-O10 -60°; C8-C9-O10-H20 176°,0.62
3,C2-C3-C4-C5 179°; C3-C4-C5-C6 -60°; C4-C5-C8-C9 170°; C5-C8-C9-O10 -61°; C8-C9-O10-H20 176°,0.72
4,C2-C3-C4-C5 177°; C3-C4-C5-C6 57°; C4-C5-C8-C9 60°; C5-C8-C9-O10 52°; C8-C9-O10-H20 176°,0.89
5,C2-C3-C4-C5 63°; C3-C4-C5-C6 59°; C4-C5-C8-C9 62°; C5-C8-C9-O10 54°; C8-C9-O10-H20 179°,0.94